## Reaction enthalpies from bond strengths, calculated (gas phase, 298.15 K, bond dissociation enthalpies in kJ/mol, from a machine-learned potential, ±3 kJ/mol)

CN(C)c1cccc(C(=O)OCC(=O)O)c1 + bromine, BrBr → O=C(O)Br + CN(C)c1cccc(C(=O)OCBr)c1
Broken: C-C in CN(C)c1cccc(C(=O)OCC(=O)O)c1 373.3, Br-Br in bromine, BrBr 192.5
Formed: C-Br in O=C(O)Br 287.7, C-Br in CN(C)c1cccc(C(=O)OCBr)c1 284.0
ΔH = 565.8 - 571.7 = -5.9 kJ/mol

CN(C)c1cccc(C(=O)OCC(F)(F)F)c1 + water, O → O=C(O)OCC(F)(F)F + dimethylaminobenzene, CN(C)c1ccccc1
Broken: C-C in CN(C)c1cccc(C(=O)OCC(F)(F)F)c1 459.8, O-H in water, O 496.4
Formed: C-O in O=C(O)OCC(F)(F)F 470.8, C-H in dimethylaminobenzene, CN(C)c1ccccc1 469.0
ΔH = 956.2 - 939.8 = 16.4 kJ/mol

CN(C)c1cccc(C(=O)OCC2CC2)c1 + hydrogen fluoride, F → fluoromethylcyclopropane, FCC1CC1 + CN(C)c1cccc(C(=O)O)c1
Broken: C-O in CN(C)c1cccc(C(=O)OCC2CC2)c1 361.6, F-H in hydrogen fluoride, F 570.3
Formed: C-F in fluoromethylcyclopropane, FCC1CC1 461.6, O-H in CN(C)c1cccc(C(=O)O)c1 456.2
ΔH = 931.9 - 917.8 = 14.1 kJ/mol

CN(C)c1cccc(C(=O)OCCl)c1 + chloromethane, CCl → CC(Cl)OC(=O)c1cccc(N(C)C)c1 + hydrogen chloride, Cl
Broken: C-H in CN(C)c1cccc(C(=O)OCCl)c1 410.4, C-Cl in chloromethane, CCl 349.7
Formed: C-C in CC(Cl)OC(=O)c1cccc(N(C)C)c1 381.4, H-Cl in hydrogen chloride, Cl 431.1
ΔH = 760.1 - 812.5 = -52.4 kJ/mol